Relaxed molecules, calculated positions (Å). Atoms in no particular order

{"atoms": ["H", "O", "H", "H", "C", "H", "Si", "O", "C", "H", "O", "C", "C", "H", "C", "C", "H", "H", "O", "H", "H", "H", "H", "H", "C", "H"],
 "positions": [[-1.925, -0.369, 1.803], [-2.054, 0.96, -0.441], [1.686, -0.713, 3.74], [0.466, -1.954, 3.471], [-1.243, -0.758, 1.049], [0.073, 1.637, -4.529], [0.543, -0.349, 1.579], [-1.474, -0.384, -2.535], [-0.824, 1.182, -4.125], [-1.247, 0.47, -4.828], [-1.235, -0.994, -1.266], [1.723, -1.306, 0.504], [-0.483, 0.52, -2.826], [-1.344, -1.842, 0.989], [-1.593, -0.125, -0.245], [0.679, -0.89, 3.36], [1.808, 1.754, 1.774], [0.748, 1.782, 0.361], [0.464, 0.726, -2.128], [2.755, -1.107, 0.801], [-1.566, 1.953, -3.927], [1.553, -2.379, 0.582], [-0.016, -0.339, 3.994], [0.08, 2.052, 1.973], [0.817, 1.481, 1.407], [1.607, -1.011, -0.538]]}

SMILES: CC(=O)OOC(=O)C[Si](C)(C)C

---

{"atoms": ["H", "C", "Si", "H", "O", "H", "H", "H", "O", "H", "H", "C", "H", "C", "H", "H"],
 "positions": [[1.417, 1.571, -1.081], [-0.087, -1.158, 1.452], [-1.284, -0.452, -1.028], [2.005, -1.016, 0.108], [1.285, -0.885, -0.519], [-0.906, 0.04, -2.364], [0.779, -1.082, 2.114], [-0.952, -0.767, 1.983], [0.475, 0.953, 0.664], [1.024, 2.817, 0.125], [-0.261, 2.132, -0.882], [0.673, 1.911, -0.36], [-0.257, -2.203, 1.202], [0.185, -0.35, 0.198], [-2.403, 0.353, -0.499], [-1.694, -1.866, -1.116]]}

SMILES: CO[C@](C)(O)[SiH3]

---

{"atoms": ["C", "C", "C", "H", "C", "H", "F", "H", "C", "C", "H", "H", "C", "C", "C", "H", "O", "H", "C", "H", "H"],
 "positions": [[-0.387, 0.355, 1.174], [1.653, -1.106, -1.302], [-0.844, 0.521, 2.441], [1.168, 0.08, -3.007], [-0.173, 2.482, 1.635], [1.839, -1.303, 0.775], [0.976, -1.858, -3.424], [-0.64, -1.677, 0.87], [1.176, -1.11, -0.059], [0.808, -0.817, -2.495], [0.11, 3.487, 1.384], [-1.231, -0.255, 3.079], [-1.122, -0.692, -0.941], [-0.703, 1.915, 2.744], [-0.643, -0.69, -2.183], [2.697, -1.31, -1.494], [0.028, 1.549, 0.667], [-0.961, 2.419, 3.658], [-0.261, -0.836, 0.279], [-2.185, -0.572, -0.77], [-1.307, -0.582, -3.031]]}

SMILES: F[C@@H]1C=C[C@@H](c2ccco2)C=C1

---

{"atoms": ["F", "O", "C", "N", "H", "C", "N", "H", "F", "H", "H", "H", "F", "H", "P", "H", "H", "C", "C"],
 "positions": [[0.05, -1.905, 3.572], [-1.306, -2.124, 1.015], [-0.364, -0.696, 3.216], [-0.377, -0.625, -0.421], [-1.017, 0.921, -2.743], [-0.694, 1.602, -1.956], [-0.087, -0.401, 1.872], [0.37, 0.477, 1.684], [0.283, 0.203, 3.966], [2.42, -0.462, -1.505], [1.206, -0.42, -2.803], [-0.792, -1.207, -1.134], [-1.658, -0.617, 3.52], [-0.21, 2.465, -2.414], [0.482, 0.805, -0.81], [2.215, 1.001, -2.475], [-1.564, 1.95, -1.402], [-0.648, -1.127, 0.837], [1.69, 0.162, -2.018]]}

SMILES: CP(C)NC(=O)NC(F)(F)F